# Geometry of OCc1csc(C2CC2)n1, C7H9NOS, computed (gas phase, Å, at the energy minimum)

Rotational constants (GHz): 1.658, 0.884, 0.618

19
C7H9NOS
O 0.218 -2.420 -2.099
C -1.059 -1.835 -1.926
C -1.151 -1.109 -0.621
C -2.125 -1.216 0.322
S -1.779 -0.169 1.635
C -0.334 0.337 0.837
C 0.567 1.329 1.444
C 1.243 2.331 0.537
C 2.043 1.226 1.146
N -0.138 -0.226 -0.321
H 0.858 -1.749 -1.841
H -1.273 -1.136 -2.741
H -1.790 -2.639 -1.966
H -2.996 -1.848 0.314
H 0.282 1.668 2.429
H 1.370 3.332 0.919
H 1.004 2.248 -0.512
H 2.333 0.413 0.498
H 2.726 1.463 1.947